# Calculated bonds broken and formed (isolated molecules, 298.15 K, bond dissociation enthalpies in kJ/mol, ±2 kJ/mol)

C=CC(N)C(=O)OCF + [H][H] → C=CCC(=O)OCF + N
Broken: C-N in C=CC(N)C(=O)OCF 281.8, H-H in [H][H] 435.4
Formed: C-H in C=CCC(=O)OCF 340.8, N-H in N 448.6
ΔH = 717.2 - 789.4 = -72.2 kJ/mol